## Geometry (computed, isolated molecules, Å, at the energy minimum)

39
C15H20N2O2
H 2.4550 -0.0737 3.2700
C -1.9074 -0.8790 -1.7131
H -0.6137 -1.1347 1.4592
H -2.1044 0.5726 -3.3201
H 1.9061 3.3684 1.4047
O -1.9355 2.6938 -2.3053
C 1.5942 -1.6339 0.4099
H 2.8080 0.0270 0.8790
C 0.8415 -0.3338 0.1636
C 1.2255 2.1154 -0.1600
C 1.2446 0.7265 -0.8355
N -2.4723 -1.7148 -2.6040
H -2.3317 -4.5701 -0.8541
C 1.5980 0.0928 2.6145
H 0.7407 -0.3939 3.0800
C -2.6043 -3.0000 -2.2977
H 0.1889 2.4262 -0.0255
C 1.9346 2.2944 1.2049
H 1.0121 -2.4477 0.8190
H 1.6722 2.1395 3.3346
C -1.5859 -2.6658 -0.1802
C 1.3169 1.6109 2.4482
C -1.3969 -1.3138 -0.4711
N -1.8495 1.5407 -1.5307
C -0.6282 -0.5003 0.5714
H 2.3647 -1.9464 -0.2816
H 0.6227 0.7505 -1.7311
H -1.8542 3.3992 -1.6582
H 1.6701 2.8312 -0.8568
H -3.0618 -3.6257 -3.0523
C -1.9395 0.4932 -2.2503
C -2.1906 -3.5240 -1.0825
C 1.8888 -0.4189 1.2362
H 0.2393 1.7562 2.3981
O -1.3111 0.6588 0.9925
H 2.9963 2.0489 1.1152
H -1.5459 1.1734 0.2046
H 2.2611 0.5025 -1.1703
H -1.2484 -3.0455 0.7749
SMILES: O/N=C/c1ncccc1[C@H](O)[C@@]12CCCCC[C@H]1C2

39
C15H20N2O2
C -0.3862 0.8968 0.6128
C -2.3897 -0.5804 1.1836
H -2.4579 -2.5565 2.0056
C -0.3841 -2.0154 2.0245
C 1.5190 2.1535 -1.9016
H -2.3968 1.5627 0.9782
H 0.5755 1.9429 2.3173
H 1.5445 -1.2393 2.6010
H -2.0535 -1.3153 3.1670
C 0.5362 -1.4954 -2.1546
N 2.3640 -0.2847 -2.9046
C 2.7114 2.0566 -2.6005
H 4.0194 0.6848 -3.6259
H -2.2764 -0.9163 0.1511
H -1.5746 1.0000 2.4006
H 0.1968 -0.2933 3.1793
C 0.7407 1.0195 -1.6768
C -0.5377 1.1588 -0.8852
H 1.0164 -2.2969 -2.7080
C 0.7566 0.0739 1.1373
C 0.5646 -0.8522 2.3149
H 1.1664 3.1043 -1.5327
H -1.6965 2.6700 -0.4757
C 0.7647 1.5657 1.3214
H 3.3272 2.9261 -2.7777
H 1.4378 -0.3057 0.3858
H -3.4609 -0.4682 1.3656
C -1.8632 -1.6494 2.1414
C 1.2090 -0.1907 -2.2206
H 1.4561 2.1529 0.7351
O -0.9310 -3.0391 -1.6235
H -1.2716 0.4570 -1.2831
H -1.7218 -3.0788 -1.0796
O -0.9956 2.4955 -1.1064
H -0.1846 -2.8224 2.7328
C 3.0955 0.8111 -3.0767
N -0.5336 -1.7047 -1.4907
C -1.7152 0.7848 1.3392
H -0.1706 -2.4123 1.0294
SMILES: O/N=C/c1ncccc1[C@H](O)[C@@]12CCCCC[C@@H]1C2

24
C9H8N4OS2
O -0.3350 -4.2624 -1.1737
N 1.5403 3.5845 0.6235
H -1.4649 -0.9980 -3.4849
H 3.5109 4.2658 0.5349
H -1.7686 1.3298 -2.6473
H -0.0598 -2.5072 1.5053
S 3.3415 1.9833 1.4682
H -1.3237 1.7875 -0.2273
C -1.2931 -0.7514 -2.4462
C -0.2714 -2.6726 0.4593
S 1.1762 -0.0005 2.1299
H -1.0371 -0.7218 2.3008
H -0.5963 -3.4469 -1.6644
N -0.1108 -3.9093 0.1211
N 0.8674 2.4606 1.0357
N -0.9155 -1.7601 -1.6609
C 1.6701 1.5448 1.5001
C -1.2228 0.7908 -0.6325
C -0.8268 -0.2446 0.2046
C -0.5817 0.0305 1.6593
C -1.4617 0.5407 -1.9777
C 2.8203 3.4800 0.7939
C -0.6808 -1.5278 -0.3576
H -0.9768 1.0044 1.9359
SMILES: O/N=C\c1ncccc1CSc1nncs1

14
C5H5N3O
H 1.8829 1.0421 -0.9334
C -1.8137 0.6602 0.8773
C -0.7660 1.3962 0.3547
C -1.6839 -0.7234 0.8358
N 0.3149 0.8114 -0.1642
H 1.4858 -2.2920 -0.6976
H -2.6867 1.1357 1.2954
C 0.3452 -0.5301 -0.1594
C 1.5122 -1.2127 -0.7230
H -2.4606 -1.3686 1.2253
N -0.6172 -1.3287 0.3236
H -0.7791 2.4775 0.3448
N 2.5756 -0.7117 -1.2529
O 2.6906 0.6440 -1.3263
SMILES: O/N=C\c1ncccn1

19
C7H7N3O2
H -0.0203 -2.5774 1.7787
O -0.2216 4.1575 -0.1518
C -1.4057 -1.2494 -1.8524
N -1.3718 0.0736 -1.8069
H -1.2317 2.6151 -1.6315
H 0.2759 4.5447 0.5725
H 1.4640 -0.9006 2.6836
O 0.7980 0.2374 1.1092
C -0.0872 -1.5168 -0.0705
C 0.0291 -0.1379 0.0676
C -0.6711 2.1279 -0.8400
C -0.6514 0.6695 -0.8347
N -0.0544 2.7920 0.0616
N -0.7957 -2.1060 -1.0154
C 0.6757 -2.1642 1.0485
C 1.4560 -0.9645 1.6010
H 2.4787 -0.9471 1.2264
H 1.3241 -2.9639 0.7010
H -1.9906 -1.6900 -2.6471
SMILES: O/N=C/c1ncnc2c1OCC2

18
C7H4BrN5O
C -0.8424 -0.4540 -1.2673
N -2.0730 0.1122 -1.1422
N 0.5805 1.5449 2.8414
C -2.2376 0.8450 -0.0673
C -0.5188 -1.2608 -2.3663
Br 1.3165 -2.8643 -3.8011
H 1.8349 0.3210 1.7421
C 0.7541 -1.7723 -2.3830
N 1.4020 -0.8106 -0.4071
O 1.6626 1.6343 3.6979
C 0.1663 -0.2604 -0.3088
N -1.3453 1.1038 0.9238
C -0.1521 0.5626 0.8168
H -1.2394 -1.4574 -3.1452
N 1.6951 -1.5584 -1.4323
C 0.8656 0.7924 1.8471
H 1.3373 2.2131 4.3921
H -3.2066 1.3088 0.0594
SMILES: O/N=C/c1ncnc2cc(Br)nnc12